Proton affinities (computed, isolated molecules, 298.15 K, ±0.02 eV)

NC(=O)CSCC1CC1:

ion formed	atom	proton affinity (eV)
NC(=[OH+])CSCC1CC1	O	9.277
NC(=O)C[SH+]CC1CC1	S	8.963

NC(=O)CSCC=O:

ion formed	atom	proton affinity (eV)
NC(=[OH+])CSCC=O	O	9.415
NC(=O)C[SH+]CC=O	S	8.597

NC(=O)CSCF:

ion formed	atom	proton affinity (eV)
NC(=[OH+])CSCF	O	9.130
NC(=O)C[SH+]CF	S	8.354

NC(=O)CSCc1ccccc1:

ion formed	atom	proton affinity (eV)
NC(=[OH+])CSCc1ccccc1	O	9.362
NC(=O)C[SH+]Cc1ccccc1	S	8.961

NCCSCC(=O)O:

ion formed	atom	proton affinity (eV)
[NH3+]CCSCC(=O)O	N	10.009
NCC[SH+]CC(=O)O	S	8.919

NCCSCC(N)=O:

ion formed	atom	proton affinity (eV)
NC(=O)CSCC[NH3+]	N	10.192